## Proton affinities, calculated (gas phase, 298.15 K, ±0.5 kcal/mol)

### COCC(O)O

{"ion_formed": "C[OH+]CC(O)O", "atom": "O", "proton_affinity_kcal_per_mol": 197.5}
{"ion_formed": "COCC(O)[OH2+]", "atom": "O", "proton_affinity_kcal_per_mol": 193.9}

### COCN=CCC=O

{"ion_formed": "COC[NH+]=CCC=O", "atom": "N", "proton_affinity_kcal_per_mol": 225.9}
{"ion_formed": "C[OH+]CN=CCC=O", "atom": "O", "proton_affinity_kcal_per_mol": 203.8}

### CC(=O)CC(O)C(C)O

{"ion_formed": "CC(=[OH+])CC(O)C(C)O", "atom": "O", "proton_affinity_kcal_per_mol": 211.4}

### NC1Cc2conc2C1

{"ion_formed": "NC1Cc2co[nH+]c2C1", "atom": "N", "proton_affinity_kcal_per_mol": 214.3}
{"ion_formed": "[NH3+]C1Cc2conc2C1", "atom": "N", "proton_affinity_kcal_per_mol": 214.3}

### CP(C)C1CCCCN1

{"ion_formed": "C[PH+](C)C1CCCCN1", "atom": "P", "proton_affinity_kcal_per_mol": 232.3}
{"ion_formed": "CP(C)C1CCCC[NH2+]1", "atom": "N", "proton_affinity_kcal_per_mol": 230.8}

### CCS(=O)(=O)NCN

{"ion_formed": "CCS(=O)(=O)NC[NH3+]", "atom": "N", "proton_affinity_kcal_per_mol": 217.3}